# Computed interaction energies (isolated molecules, molecules kept rigid in the shapes that they have in contact, zero with the same shapes far apart, ±0.4 kJ/mol)

## C/N=C/CC=O and CN, C···N

distance (Å): interaction energy (kJ/mol)
- 2.60: -16.3
- 2.80: -23.8
- 3.00: -25.6
- 3.20: -24.4
- 3.40: -21.8
- 3.70: -17.2
- 4.00: -12.9
- 4.50: -7.5
- 5.00: -4.2
- 6.00: -1.2
- 7.00: -0.4
- 9.00: 0.0

## OC(O)CF and C#C, C···C

- 2.94: -8.7
- 3.14: -17.8
- 3.34: -19.8
- 3.54: -18.6
- 3.74: -16.2
- 4.04: -12.2
- 4.34: -9.0
- 4.84: -5.3
- 5.34: -3.2
- 6.34: -1.3
- 7.34: -0.6
- 9.34: -0.2